Computed conformers (isolated molecules, atoms numbered as in the SMILES, hydrogens last, from a machine-learned potential, ±0.1 kcal/mol)

COC(Cc1ccncc1)(OC)OC

| conformer | shape | relative energy (kcal/mol) |
| --- | --- | --- |
| 1 | C1-O2-C3-C4 66°; O2-C3-C4-C5 43°; C3-C4-C5-C6 -119°; O2-C3-O11-C12 -178°; O2-C3-O13-C14 52° | 0.00 |
| 2 | C1-O2-C3-C4 54°; O2-C3-C4-C5 58°; C3-C4-C5-C6 0°; O2-C3-O11-C12 -177°; O2-C3-O13-C14 -56° | 0.17 |
| 3 | C1-O2-C3-C4 -174°; O2-C3-C4-C5 174°; C3-C4-C5-C6 -93°; O2-C3-O11-C12 52°; O2-C3-O13-C14 141° | 0.57 |
| 4 | C1-O2-C3-C4 -171°; O2-C3-C4-C5 67°; C3-C4-C5-C6 -85°; O2-C3-O11-C12 106°; O2-C3-O13-C14 56° | 1.56 |

COC(Cl)(CS(C)(=O)=O)OC

| conformer | shape | relative energy (kcal/mol) |
| --- | --- | --- |
| 1 | C1-O2-C3-Cl4 60°; O2-C3-C5-S6 -49°; C3-C5-S6-C7 -46°; O2-C3-O10-C11 -49° | 0.00 |
| 2 | C1-O2-C3-Cl4 75°; O2-C3-C5-S6 75°; C3-C5-S6-C7 -166°; O2-C3-O10-C11 178° | 2.94 |
| 3 | C1-O2-C3-Cl4 58°; O2-C3-C5-S6 160°; C3-C5-S6-C7 47°; O2-C3-O10-C11 -51° | 3.25 |
| 4 | C1-O2-C3-Cl4 68°; O2-C3-C5-S6 53°; C3-C5-S6-C7 34°; O2-C3-O10-C11 -179° | 3.29 |
| 5 | C1-O2-C3-Cl4 -71°; O2-C3-C5-S6 33°; C3-C5-S6-C7 47°; O2-C3-O10-C11 177° | 3.61 |

COC(Cl)(CS)OC

| conformer | shape | relative energy (kcal/mol) |
| --- | --- | --- |
| 1 | C1-O2-C3-Cl4 72°; O2-C3-C5-S6 70°; C3-C5-S6-H14 -56°; O2-C3-O7-C8 -174° | 0.00 |
| 2 | C1-O2-C3-Cl4 72°; O2-C3-C5-S6 65°; C3-C5-S6-H14 64°; O2-C3-O7-C8 -179° | 1.32 |
| 3 | C1-O2-C3-Cl4 -67°; O2-C3-C5-S6 56°; C3-C5-S6-H14 -171°; O2-C3-O7-C8 47° | 1.97 |
| 4 | C1-O2-C3-Cl4 69°; O2-C3-C5-S6 -52°; C3-C5-S6-H14 -69°; O2-C3-O7-C8 -178° | 2.35 |
| 5 | C1-O2-C3-Cl4 -69°; O2-C3-C5-S6 58°; C3-C5-S6-H14 34°; O2-C3-O7-C8 -180° | 3.55 |

COC(Cl)(CSC)OC

| conformer | shape | relative energy (kcal/mol) |
| --- | --- | --- |
| 1 | C1-O2-C3-Cl4 -68°; O2-C3-C5-S6 53°; C3-C5-S6-C7 77°; O2-C3-O8-C9 47° | 0.00 |
| 2 | C1-O2-C3-Cl4 -67°; O2-C3-C5-S6 54°; C3-C5-S6-C7 179°; O2-C3-O8-C9 46° | 1.57 |
| 3 | C1-O2-C3-Cl4 54°; O2-C3-C5-S6 -63°; C3-C5-S6-C7 83°; O2-C3-O8-C9 -47° | 1.77 |
| 4 | C1-O2-C3-Cl4 61°; O2-C3-C5-S6 -176°; C3-C5-S6-C7 82°; O2-C3-O8-C9 -51° | 2.14 |
| 5 | C1-O2-C3-Cl4 -65°; O2-C3-C5-S6 -76°; C3-C5-S6-C7 -96°; O2-C3-O8-C9 47° | 2.98 |

COC(Cl)(C[Si](C)(C)C)OC

| conformer | shape | relative energy (kcal/mol) |
| --- | --- | --- |
| 1 | C1-O2-C3-Cl4 -66°; O2-C3-C5-Si6 67°; C3-C5-Si6-C7 -162°; O2-C3-O10-C11 48° | 0.00 |
| 2 | C1-O2-C3-Cl4 -67°; O2-C3-C5-Si6 160°; C3-C5-Si6-C7 167°; O2-C3-O10-C11 47° | 0.04 |
| 3 | C1-O2-C3-Cl4 70°; O2-C3-C5-Si6 -58°; C3-C5-Si6-C7 32°; O2-C3-O10-C11 -176° | 0.49 |
| 4 | C1-O2-C3-Cl4 63°; O2-C3-C5-Si6 -175°; C3-C5-Si6-C7 -156°; O2-C3-O10-C11 -64° | 2.81 |
| 5 | C1-O2-C3-Cl4 69°; O2-C3-C5-Si6 -139°; C3-C5-Si6-C7 -167°; O2-C3-O10-C11 -177° | 3.52 |

COC(Cl)(Cc1ccc(C)cc1)OC

| conformer | shape | relative energy (kcal/mol) |
| --- | --- | --- |
| 1 | C1-O2-C3-Cl4 -64°; O2-C3-C5-C6 54°; C3-C5-C6-C7 -115°; O2-C3-O13-C14 46° | 0.00 |
| 2 | C1-O2-C3-Cl4 -64°; O2-C3-C5-C6 53°; C3-C5-C6-C7 -117°; O2-C3-O13-C14 46° | 0.02 |
| 3 | C1-O2-C3-Cl4 68°; O2-C3-C5-C6 -55°; C3-C5-C6-C7 -101°; O2-C3-O13-C14 -177° | 0.69 |
| 4 | C1-O2-C3-Cl4 -68°; O2-C3-C5-C6 -173°; C3-C5-C6-C7 -88°; O2-C3-O13-C14 -155° | 1.63 |
| 5 | C1-O2-C3-Cl4 180°; O2-C3-C5-C6 170°; C3-C5-C6-C7 -105°; O2-C3-O13-C14 -56° | 2.67 |